A distorted molecule, computed positions (Å), relaxed positions (Å), forces (eV/Å, ±0.009) and work on the way back, half of force times distance (eV). Atoms in the order of the SMILES, hydrogens last

C=C(COC)CO/C=C/S(C)(=O)=O:

atom x y z x0 y0 z0 Fx Fy Fz work
C1 0.840 -3.838 -0.472 0.907 -3.800 -0.425 0.651 3.268 6.088 0.227
C2 0.380 -2.553 -0.231 0.414 -2.577 -0.240 0.117 -3.791 -3.194 0.062
C3 0.573 -1.875 1.017 0.579 -1.834 1.051 2.079 1.192 2.644 0.076
O4 -0.635 -1.339 1.436 -0.689 -1.374 1.469 -1.491 -1.141 -0.106 0.058
C5 -0.552 -0.598 2.596 -0.586 -0.549 2.616 -1.503 2.515 1.380 0.101
C6 -0.397 -1.862 -1.362 -0.344 -1.873 -1.325 -0.006 0.092 2.128 0.039
O7 0.243 -0.665 -1.695 0.308 -0.648 -1.709 0.559 2.773 -0.264 0.044
C8 -0.085 0.486 -0.991 -0.033 0.434 -1.002 -0.461 -4.955 -0.871 0.122
C9 0.570 1.577 -1.109 0.593 1.605 -1.161 3.391 2.799 -2.635 0.147
S10 0.223 2.939 -0.172 0.138 2.927 -0.137 -6.991 -2.211 3.716 0.375
C11 -0.681 4.047 -1.213 -0.741 4.032 -1.200 -2.866 -1.573 1.281 0.106
O12 -0.855 2.442 0.836 -0.794 2.443 0.846 3.359 1.556 -2.872 0.089
O13 1.371 3.552 0.333 1.333 3.599 0.280 2.180 1.095 0.358 -0.025
H14 1.365 -4.386 0.397 1.418 -4.325 0.370 -0.883 0.897 -1.527 0.025
H15 0.808 -4.311 -1.341 0.813 -4.304 -1.377 -0.391 -1.773 -3.711 0.060
H16 1.034 -2.551 1.847 1.025 -2.488 1.809 -0.673 0.876 -1.431 0.058
H17 1.288 -0.991 0.898 1.254 -0.979 0.912 -0.402 -1.003 0.014 0.001
H18 -0.088 -1.068 3.485 -0.143 -1.100 3.450 -0.098 -0.346 -0.644 0.020
H19 -1.642 -0.242 2.941 -1.593 -0.241 2.880 2.396 -0.872 -1.027 0.090
H20 0.033 0.306 2.329 0.012 0.341 2.405 -0.310 -0.114 0.623 0.025
H21 -1.410 -1.652 -1.002 -1.359 -1.647 -0.999 -0.014 -0.134 -0.195 -0.001
H22 -0.412 -2.433 -2.262 -0.378 -2.482 -2.223 -0.062 -0.609 -0.403 0.006
H23 -0.835 0.319 -0.293 -0.828 0.318 -0.274 -1.371 0.103 1.229 0.007
H24 1.375 1.725 -1.878 1.418 1.762 -1.839 -0.752 -0.340 0.914 -0.005
H25 -0.121 4.266 -2.025 -0.090 4.328 -2.018 1.976 1.230 -2.418 0.060
H26 -0.992 4.884 -0.606 -0.999 4.896 -0.591 0.317 0.281 0.079 0.001
H27 -1.631 3.570 -1.618 -1.635 3.536 -1.565 1.249 0.185 0.843 0.017

Sum of the work: 1.782 eV. Energy above the relaxed shape: 1.837 eV